Computed proton affinities (gas phase, 298.15 K, machine-learned potential, ±0.019 eV)

Cc1nc(O)co1

ion formed: atom; proton affinity (eV)
- Cc1[nH+]c(O)co1: N; 9.236
- Cc1nc([OH2+])co1: O; 7.412

C1CCC2c3[nH]nnc3C(OCc3nnon3)SC2C1

- C1CCC2c3[nH]n[nH+]c3C(OCc3nnon3)SC2C1: N; 9.815
- C1CCC2c3[nH][nH+]nc3C(OCc3nnon3)SC2C1: N; 9.082
- C1CCC2c3[nH]nnc3C(OCc3nnon3)[SH+]C2C1: S; 8.580
- C1CCC2c3[nH]nnc3C(OCc3n[nH+]on3)SC2C1: N; 7.921

OC(S)CBr

- OC([SH2+])CBr: S; 8.113
- [OH2+]C(S)CBr: O; 7.988